# Electron affinities of radicals (calculated, gas phase, 298.15 K, ±0.4 kcal/mol)

| radical | anion | electron affinity (kcal/mol) |
| --- | --- | --- |
| C#CB[CH]C#N | C#CB[CH-]C#N | 74.7 |
| [C]#CBC | [C-]#CBC | 77.0 |
| C#CCBCB([O])O | C#CCBCB([O-])O | 77.8 |
| [C]#CCBCB(O)O | [C-]#CCBCB(O)O | 79.2 |
| [C]#CBCCC=C | [C-]#CBCCC=C | 80.5 |
| [C]#CBCP(C)C | [C-]#CBCP(C)C | 80.8 |
| [C]#CBCC#N | [C-]#CBCC#N | 91.6 |